Conformers (calculated, isolated molecules, atoms numbered as in the SMILES, hydrogens last, machine-learned potential, ±0.1 kcal/mol)

C[C@@H](NS(=O)(=O)[C@@H]1CC[C@@H]([Si](C)(C)C)C1)c1ccccc1

conformer: shape | relative energy (kcal/mol)
1: C1-C2-N3-S4 -164°; C2-N3-S4-O5 21°; N3-S4-C7-C8 -62°; C9-C10-Si11-C12 -175°; C1-C2-C16-C17 -60° | 0.00
2: C1-C2-N3-S4 -164°; C2-N3-S4-O5 152°; N3-S4-C7-C8 -57°; C9-C10-Si11-C12 61°; C1-C2-C16-C17 121° | 0.03
3: C1-C2-N3-S4 -163°; C2-N3-S4-O5 170°; N3-S4-C7-C8 -65°; C9-C10-Si11-C12 65°; C1-C2-C16-C17 -62° | 0.69
4: C1-C2-N3-S4 -146°; C2-N3-S4-O5 147°; N3-S4-C7-C8 -165°; C9-C10-Si11-C12 -177°; C1-C2-C16-C17 -74° | 0.74
5: C1-C2-N3-S4 70°; C2-N3-S4-O5 -24°; N3-S4-C7-C8 179°; C9-C10-Si11-C12 -66°; C1-C2-C16-C17 157° | 2.36

C[C@@H](NS(=O)(=O)[C@H]1CC[C@@H]([Si](C)(C)C)C1)c1ccccc1

1: C1-C2-N3-S4 -144°; C2-N3-S4-O5 180°; N3-S4-C7-C8 -173°; C9-C10-Si11-C12 178°; C1-C2-C16-C17 121° | 0.00
2: C1-C2-N3-S4 -71°; C2-N3-S4-O5 -144°; N3-S4-C7-C8 65°; C9-C10-Si11-C12 173°; C1-C2-C16-C17 -72° | 1.13
3: C1-C2-N3-S4 -78°; C2-N3-S4-O5 -120°; N3-S4-C7-C8 -61°; C9-C10-Si11-C12 173°; C1-C2-C16-C17 107° | 1.66
4: C1-C2-N3-S4 -124°; C2-N3-S4-O5 -22°; N3-S4-C7-C8 65°; C9-C10-Si11-C12 -64°; C1-C2-C16-C17 -10° | 1.87

C[C@@H](NS(=O)(=O)c1nccc2ccccc12)C1CCC1

1: C1-C2-N3-S4 -83°; C2-N3-S4-O5 176°; N3-S4-C7-N8 -12°; C1-C2-C17-C18 170° | 0.00
2: C1-C2-N3-S4 -82°; C2-N3-S4-O5 46°; N3-S4-C7-N8 -15°; C1-C2-C17-C18 173° | 0.02
3: C1-C2-N3-S4 -141°; C2-N3-S4-O5 -44°; N3-S4-C7-N8 11°; C1-C2-C17-C18 61° | 1.27
4: C1-C2-N3-S4 -140°; C2-N3-S4-O5 -44°; N3-S4-C7-N8 7°; C1-C2-C17-C18 -53° | 1.30
5: C1-C2-N3-S4 -95°; C2-N3-S4-O5 166°; N3-S4-C7-N8 108°; C1-C2-C17-C18 171° | 2.73

C[C@@H](Nc1ccc2sncc2c1)[C@@H](CO)COCO

1: C1-C2-N3-C4 -146°; C2-N3-C4-C5 -162°; C1-C2-C13-C14 175°; C2-C13-C14-O15 70°; C13-C14-O15-H32 -88°; hydrogen bond N3-H···O17 2.24 Å; hydrogen bond O19-H···O15 1.82 Å | 0.00
2: C1-C2-N3-C4 -171°; C2-N3-C4-C5 -155°; C1-C2-C13-C14 -83°; C2-C13-C14-O15 52°; C13-C14-O15-H32 55°; hydrogen bond O15-H···O17 2.04 Å | 1.12
3: C1-C2-N3-C4 -66°; C2-N3-C4-C5 163°; C1-C2-C13-C14 -58°; C2-C13-C14-O15 -62°; C13-C14-O15-H32 -74°; hydrogen bond N3-H···O15 2.10 Å | 2.68
4: C1-C2-N3-C4 53°; C2-N3-C4-C5 -156°; C1-C2-C13-C14 80°; C2-C13-C14-O15 -160°; C13-C14-O15-H32 -51°; hydrogen bond O15-H···O17 1.98 Å | 3.03
5: C1-C2-N3-C4 -163°; C2-N3-C4-C5 -152°; C1-C2-C13-C14 141°; C2-C13-C14-O15 -172°; C13-C14-O15-H32 65° | 3.64

C[C@@H](Nc1ccc2sncc2c1)[C@H](CO)COCO

1: C1-C2-N3-C4 -89°; C2-N3-C4-C5 -167°; C1-C2-C13-C14 167°; C2-C13-C14-O15 -66°; C13-C14-O15-H32 -79°; hydrogen bond O15-H···O19 2.01 Å | 0.00
2: C1-C2-N3-C4 -149°; C2-N3-C4-C5 -12°; C1-C2-C13-C14 79°; C2-C13-C14-O15 67°; C13-C14-O15-H32 79° | 1.42
3: C1-C2-N3-C4 -70°; C2-N3-C4-C5 154°; C1-C2-C13-C14 170°; C2-C13-C14-O15 -56°; C13-C14-O15-H32 -44°; hydrogen bond O15-H···O17 2.01 Å | 1.71
4: C1-C2-N3-C4 -68°; C2-N3-C4-C5 162°; C1-C2-C13-C14 171°; C2-C13-C14-O15 170°; C13-C14-O15-H32 -180° | 1.92
5: C1-C2-N3-C4 -160°; C2-N3-C4-C5 42°; C1-C2-C13-C14 -68°; C2-C13-C14-O15 -64°; C13-C14-O15-H32 -61°; hydrogen bond N3-H···O15 2.25 Å | 2.11

C[C@@H](Nc1ccn(C(=O)O)n1)C(C)(C)C

1: C1-C2-N3-C4 -74°; C2-N3-C4-C5 166°; C6-N7-C8-O9 0°; N7-C8-O10-H23 0°; C1-C2-C12-C13 52°; hydrogen bond O10-H···N11 1.96 Å | 0.00
2: C1-C2-N3-C4 -120°; C2-N3-C4-C5 165°; C6-N7-C8-O9 -1°; N7-C8-O10-H23 0°; C1-C2-C12-C13 -62°; hydrogen bond O10-H···N11 1.96 Å | 0.23
3: C1-C2-N3-C4 -98°; C2-N3-C4-C5 -39°; C6-N7-C8-O9 0°; N7-C8-O10-H23 0°; C1-C2-C12-C13 173°; hydrogen bond O10-H···N11 1.96 Å | 0.73
4: C1-C2-N3-C4 49°; C2-N3-C4-C5 171°; C6-N7-C8-O9 0°; N7-C8-O10-H23 0°; C1-C2-C12-C13 56°; hydrogen bond O10-H···N11 1.96 Å | 3.44
5: C1-C2-N3-C4 -76°; C2-N3-C4-C5 167°; C6-N7-C8-O9 0°; N7-C8-O10-H23 -180°; C1-C2-C12-C13 171° | 3.55